Calculated enthalpies of isomers of C6H9NO3 (isolated molecules, 298.15 K, ±0.8 kJ/mol)

isomer	enthalpy above the lowest of these (kJ/mol)
C=C[C@H]1C[C@H]([N+](=O)[O-])CO1	0
C=C[C@H]1C[C@@H]([N+](=O)[O-])CO1	4